# Calculated bonds broken and formed (isolated molecules, 298.15 K, bond dissociation enthalpies in kcal/mol, machine-learned potential, ±0.5 kcal/mol)

CC(C=O)S(C)(=O)=O + C -> CC(C)(C=O)S(C)(=O)=O + [H][H]
Broken: C-H in CC(C=O)S(C)(=O)=O 92.1, C-H in C 104.7
Formed: C-C in CC(C)(C=O)S(C)(=O)=O 83.4, H-H in [H][H] 104.1
ΔH = 196.8 - 187.5 = 9.3 kcal/mol

C=CCC(O)CN(C)C + [H][H] -> C=CCCO + CN(C)C
Broken: C-C in C=CCC(O)CN(C)C 79.7, H-H in [H][H] 104.1
Formed: C-H in C=CCCO 94.8, C-H in CN(C)C 92.4
ΔH = 183.8 - 187.2 = -3.4 kcal/mol